Enthalpies of homolysis of OC=COC(F)(F)F (calculated, isolated molecules, 298.15 K, machine-learned potential, ±0.5 kcal/mol)

bond: radicals formed, enthalpy of homolysis (kcal/mol)
- C-O: [OH] + [CH]=COC(F)(F)F, 111.8
- C-O: [CH]=CO + [O]C(F)(F)F, 109.9
- C-O: [O]C=CO + F[C](F)F, 68.6
- C-F: OC=CO[C](F)F + [F], 128.0
- O-H: [O]C=COC(F)(F)F + [H], 83.2
- C-H: O[C]=COC(F)(F)F + [H], 114.1
- C-H: OC=[C]OC(F)(F)F + [H], 115.7